# Bond dissociation enthalpy by substituent, computed (gas phase, 298.15 K, from a machine-learned potential, ±0.02 eV)

| substituent | molecule | product | bond dissociation enthalpy (eV) |
| --- | --- | --- | --- |
| 4-(trifluoromethyl)phenyl | CN(C)c1cc(-c2ccc(C(F)(F)F)cc2)on1 | CN(C)c1[c]c(-c2ccc(C(F)(F)F)cc2)on1 + [H] | 5.201 |
| ethyl | CCc1cc(N(C)C)no1 | CCc1[c]c(N(C)C)no1 + [H] | 5.211 |
| aminomethyl | CN(C)c1cc(CN)on1 | CN(C)c1[c]c(CN)on1 + [H] | 5.212 |
| methyl | Cc1cc(N(C)C)no1 | Cc1[c]c(N(C)C)no1 + [H] | 5.212 |
| cyclopropyl | CN(C)c1cc(C2CC2)on1 | CN(C)c1[c]c(C2CC2)on1 + [H] | 5.218 |
| H | CN(C)c1ccon1 | CN(C)c1[c]con1 + [H] | 5.223 |
| amino | CN(C)c1cc(N)on1 | CN(C)c1[c]c(N)on1 + [H] | 5.236 |
| chloro | CN(C)c1cc(Cl)on1 | CN(C)c1[c]c(Cl)on1 + [H] | 5.261 |
| formyl | CN(C)c1cc(C=O)on1 | CN(C)c1[c]c(C=O)on1 + [H] | 5.261 |
| carbamoyl | CN(C)c1cc(C(N)=O)on1 | CN(C)c1[c]c(C(N)=O)on1 + [H] | 5.273 |
| fluoro | CN(C)c1cc(F)on1 | CN(C)c1[c]c(F)on1 + [H] | 5.283 |

| substituent | molecule | product | bond dissociation enthalpy (eV) |
| --- | --- | --- | --- |
| formyl | COC(=O)c1ccccc1C=O | COC(=O)c1c[c]ccc1C=O + [H] | 4.905 |
| benzyl | COC(=O)c1ccccc1Cc1ccccc1 | COC(=O)c1c[c]ccc1Cc1ccccc1 + [H] | 4.907 |
| isopropyl | COC(=O)c1ccccc1C(C)C | COC(=O)c1c[c]ccc1C(C)C + [H] | 4.907 |
| hydroxymethyl | COC(=O)c1ccccc1CO | COC(=O)c1c[c]ccc1CO + [H] | 4.909 |
| trifluoromethyl | COC(=O)c1ccccc1C(F)(F)F | COC(=O)c1c[c]ccc1C(F)(F)F + [H] | 4.918 |
| bromo | COC(=O)c1ccccc1Br | COC(=O)c1c[c]ccc1Br + [H] | 4.923 |
| acetoxy | COC(=O)c1ccccc1OC(C)=O | COC(=O)c1c[c]ccc1OC(C)=O + [H] | 4.927 |
| mercapto | COC(=O)c1ccccc1S | COC(=O)c1c[c]ccc1S + [H] | 4.929 |
| nitro | COC(=O)c1ccccc1[N+](=O)[O-] | COC(=O)c1c[c]ccc1[N+](=O)[O-] + [H] | 4.930 |
| fluoro | COC(=O)c1ccccc1F | COC(=O)c1c[c]ccc1F + [H] | 4.941 |
| hydroxy | COC(=O)c1ccccc1O | COC(=O)c1c[c]ccc1O + [H] | 4.943 |
| methoxy | COC(=O)c1ccccc1OC | COC(=O)c1c[c]ccc1OC + [H] | 4.944 |